# Electron affinities of radicals, calculated (isolated molecules, 298.15 K, ±2 kJ/mol)

radical	anion	electron affinity (kJ/mol)
NC(F)C(=O)[N]CC(=O)O	NC(F)C(=O)[N-]CC(=O)O	383.6
NC(F)C(=O)N[CH]C(=O)O	NC(F)C(=O)N[CH-]C(=O)O	188.1
NC(F)C(=O)NCC([O])=O	NC(F)C(=O)NCC(=O)[O-]	396.5
CC(C)(C)[CH]C(=O)CC(N)=O	CC(C)(C)[CH-]C(=O)CC(N)=O	240.3
CC(C)(C)CC(=O)[CH]C(N)=O	CC(C)(C)CC(=O)[CH-]C(N)=O	275.6
CC(C)(C)CC(=O)CC([NH])=O	CC(C)(C)CC(=O)CC([NH-])=O	312.9
[CH2]C(=O)Cn1ccnn1	[CH2-]C(=O)Cn1ccnn1	248.3
CC(=O)[CH]n1ccnn1	CC(=O)[CH-]n1ccnn1	225.5
CCc1cccc(S(=O)(=O)[N]C[N+](=O)[O-])c1	CCc1cccc(S(=O)(=O)[N-]C[N+](=O)[O-])c1	382.1
CP(C)CCOC1=N[N]C=C1	CP(C)CCOc1cc[n-]n1	258.0
N#CN1CCO[C](C(=O)O)C1	N#CN1CCO[C-](C(=O)O)C1	198.2
N#CN1CCOC(C([O])=O)C1	N#CN1CCOC(C(=O)[O-])C1	393.5